Reaction enthalpies from bond strengths, computed (isolated molecules, 298.15 K, bond dissociation enthalpies in kcal/mol, machine-learned potential, ±0.5 kcal/mol)

CSN1CCC(C(C)C)C1 + S (hydrogen sulfide) → CS (methanethiol) + CC(C)C1CCN(S)C1; broken C-S in CSN1CCC(C(C)C)C1 55.6, S-H in S (hydrogen sulfide) 90.9; formed C-S in CS (methanethiol) 74.4, S-H in CC(C)C1CCN(S)C1 68.3; ΔH 146.5 - 142.7 = 3.8 kcal/mol